# Proton affinities, calculated (gas phase, 298.15 K, machine-learned potential, ±0.02 eV)

## N#Cc1ccc2nc(C(F)(F)F)[nH]c2c1

ion formed: atom | proton affinity (eV)
- N#Cc1ccc2[nH+]c(C(F)(F)F)[nH]c2c1: N | 9.013
- [NH+]#Cc1ccc2nc(C(F)(F)F)[nH]c2c1: N | 8.393

## O=CCC=Cc1cccc(CO)c1

- OCc1cccc(C=CCC=[OH+])c1: O | 9.095
- O=CCC=Cc1cccc(C[OH2+])c1: O | 9.058

## COc1ccc(C2C=COC=C2)cc1

- C[OH+]c1ccc(C2C=COC=C2)cc1: O | 8.216
- COc1ccc(C2C=C[OH+]C=C2)cc1: O | 7.891

## C=CCNC(=O)NCCl

- C=CCNC(=[OH+])NCCl: O | 9.368

## CSC(C=O)CC=O

- C[SH+]C(C=O)CC=O: S | 8.478

## C#CCNC(=O)C(N)C(N)=O

- C#CCNC(=O)C([NH3+])C(N)=O: N | 9.405
- C#CCNC(=O)C(N)C(N)=[OH+]: O | 9.403
- C#CCNC(=[OH+])C(N)C(N)=O: O | 9.305

## Fc1nnnn1C#CS

- Fc1n[nH+]nn1C#CS: N | 8.480
- Fc1[nH+]nnn1C#CS: N | 8.430
- Fc1nn[nH+]n1C#CS: N | 7.961
- Fc1nnnn1C#C[SH2+]: S | 6.933

## CN(C)C1COC(=O)C1

- C[NH+](C)C1COC(=O)C1: N | 9.444
- CN(C)C1COC(=[OH+])C1: O | 8.758
- CN(C)C1C[OH+]C(=O)C1: O | 7.943

## C=CCOC(=O)C(O)C=O

- C=CCOC(=[OH+])C(O)C=O: O | 8.668
- C=CCOC(=O)C(O)C=[OH+]: O | 8.365
- C=CCOC(=O)C([OH2+])C=O: O | 8.345

## C=CC=C(CC#N)C(=O)P(C)C

- C=CC=C(CC#N)C(=O)[PH+](C)C: P | 9.482
- C=CC=C(CC#N)C(=[OH+])P(C)C: O | 8.735

## C=Cc1nc(S(C)(=O)=O)co1

- C=Cc1[nH+]c(S(C)(=O)=O)co1: N | 9.048
- C=Cc1nc(S(C)(=O)=[OH+])co1: O | 8.478

## C=CC=C(C(=O)C(=C)C)c1ccccc1

- C=CC=C(C(=[OH+])C(=C)C)c1ccccc1: O | 9.307